## Proton affinities of C=NCCC(C)=O, computed (gas phase, 298.15 K, ±1.8 kJ/mol)

ion formed	atom	proton affinity (kJ/mol)
C=[NH+]CCC(C)=O	N	940.1